Conformers, calculated (isolated molecules, atoms numbered as in the SMILES, hydrogens last, ±0.1 kcal/mol)

**C(=C\n1cnc2nnccc21)/c1ccccc1**

| conformer | shape | relative energy (kcal/mol) |
| --- | --- | --- |
| 1 | C1-C2-N3-C4 23°; C2-C1-C12-C13 18° | 0.00 |
| 2 | C1-C2-N3-C4 179°; C2-C1-C12-C13 1° | 0.23 |
| 3 | C1-C2-N3-C4 -1°; C2-C1-C12-C13 -180° | 0.36 |

**C(=C/n1nc2nccnc2n1)/c1ccc2cc3n[nH]nc3nc2c1**

| conformer | shape | relative energy (kcal/mol) |
| --- | --- | --- |
| 1 | C1-C2-N3-N4 -22°; C2-C1-C12-C13 -40° | 0.00 |
| 2 | C1-C2-N3-N4 -163°; C2-C1-C12-C13 37° | 0.03 |
| 3 | C1-C2-N3-N4 159°; C2-C1-C12-C13 140° | 0.99 |

**C(=C\n1nc2nccnc2n1)/c1ccc2cc3n[nH]nc3nc2c1**

| conformer | shape | relative energy (kcal/mol) |
| --- | --- | --- |
| 1 | C1-C2-N3-N4 -180°; C2-C1-C12-C13 0° | 0.00 |
| 2 | C1-C2-N3-N4 0°; C2-C1-C12-C13 180° | 1.26 |

**C(=C/n1ncnn1)/[C@@H]1CSCN[C@@H]2[C@H]3CCSC[C@@H]3S[C@H]2C1**

| conformer | shape | relative energy (kcal/mol) |
| --- | --- | --- |
| 1 | C1-C2-N3-N4 171°; C2-C1-C8-C9 -146°; C13 on C14 equatorial; S20 on C19 equatorial | 0.00 |
| 2 | C1-C2-N3-N4 145°; C2-C1-C8-C9 86°; C13 on C14 equatorial; S20 on C19 equatorial | 2.43 |
| 3 | C1-C2-N3-N4 -16°; C2-C1-C8-C9 77°; C13 on C14 equatorial; S20 on C19 equatorial | 2.97 |
| 4 | C1-C2-N3-N4 -9°; C2-C1-C8-C9 -144°; C13 on C14 equatorial; S20 on C19 equatorial | 3.29 |
| 5 | C1-C2-N3-N4 -8°; C2-C1-C8-C9 -128°; C13 on C14 equatorial; S20 on C19 equatorial | 3.35 |

**C(=C/n1ncnn1)/[C@@H]1CSCN[C@@H]2[C@H]3CCSC[C@H]3S[C@H]2C1**

| conformer | shape | relative energy (kcal/mol) |
| --- | --- | --- |
| 1 | C1-C2-N3-N4 -11°; C2-C1-C8-C9 -146° | 0.00 |
| 2 | C1-C2-N3-N4 -10°; C2-C1-C8-C9 -146°; C13 on C14 axial; S20 on C19 equatorial | 1.34 |
| 3 | C1-C2-N3-N4 -14°; C2-C1-C8-C9 -144°; C13 on C14 axial; S20 on C19 equatorial | 3.33 |
| 4 | C1-C2-N3-N4 166°; C2-C1-C8-C9 -142° | 3.56 |
| 5 | C1-C2-N3-N4 180°; C2-C1-C8-C9 -133°; C13 on C14 axial; S20 on C19 equatorial | 3.93 |

**C(=C/n1ncnn1)/[C@@H]1CSCN[C@H]2[C@@H]3CCSC[C@@H]3S[C@H]2C1**

| conformer | shape | relative energy (kcal/mol) |
| --- | --- | --- |
| 1 | C1-C2-N3-N4 168°; C2-C1-C8-C9 -142° | 0.00 |
| 2 | C1-C2-N3-N4 -4°; C2-C1-C8-C9 -147° | 1.81 |
| 3 | C1-C2-N3-N4 -162°; C2-C1-C8-C9 -91° | 2.88 |
| 4 | C1-C2-N3-N4 169°; C2-C1-C8-C9 -144° | 3.44 |